Computed effects of one substituent (gas phase, 298.15 K, from a machine-learned potential, ±3 kJ/mol)

**Bond dissociation enthalpy**

substituent: molecule, product, bond dissociation enthalpy (kJ/mol)
methyl: C=Cc1c[nH]c2cc(C)ccc12, C=Cc1c[nH]c2cc(C)c[c]c12 + [H], 466
phenyl: C=Cc1c[nH]c2cc(-c3ccccc3)ccc12, C=Cc1c[nH]c2cc(-c3ccccc3)c[c]c12 + [H], 467
acetamido: C=Cc1c[nH]c2cc(NC(C)=O)ccc12, C=Cc1c[nH]c2cc(NC(C)=O)c[c]c12 + [H], 468
acetoxy: C=Cc1c[nH]c2cc(OC(C)=O)ccc12, C=Cc1c[nH]c2cc(OC(C)=O)c[c]c12 + [H], 468
trifluoromethyl: C=Cc1c[nH]c2cc(C(F)(F)F)ccc12, C=Cc1c[nH]c2cc(C(F)(F)F)c[c]c12 + [H], 469

**Deprotonation enthalpy**

substituent: molecule, product, deprotonation enthalpy (kJ/mol)
carbamoyl: N#Cc1ccc(C(N)(O)CC(N)=O)cc1, N#Cc1ccc(C([NH-])(O)CC(N)=O)cc1, 1514
methylthio: CSCC(N)(O)c1ccc(C#N)cc1, CSCC([NH-])(O)c1ccc(C#N)cc1, 1522
tert-butyl: CC(C)(C)CC(N)(O)c1ccc(C#N)cc1, CC(C)(C)CC([NH-])(O)c1ccc(C#N)cc1, 1525
dimethylphosphino: CP(C)CC(N)(O)c1ccc(C#N)cc1, CP(C)CC([NH-])(O)c1ccc(C#N)cc1, 1526
methoxymethyl: COCCC(N)(O)c1ccc(C#N)cc1, COCCC([NH-])(O)c1ccc(C#N)cc1, 1548

**Hydrogenation of the C#C bond to C=C with [H][H]**

substituent: molecule, product, reaction enthalpy (kJ/mol)
trifluoromethyl: FCC#CCC(F)(F)F, FCC=CCC(F)(F)F, -183
methoxycarbonyl: COC(=O)CC#CCF, COC(=O)CC=CCF, -182
acetamido: CC(=O)NCC#CCF, CC(=O)NCC=CCF, -182
H: CC#CCF, CC=CCF, -173
ethyl: CCCC#CCF, CCCC=CCF, -172